## Computed electron affinities of radicals (gas phase, 298.15 K, machine-learned potential, ±1.9 kJ/mol)

radical: anion, electron affinity (kJ/mol)
[O]Nc1ccc(O)nc1: [O-]Nc1ccc(O)nc1, 108
O[N]c1ccc(O)nc1: O[N-]c1ccc(O)nc1, 129
[O]c1ccc(NO)cn1: [O-]c1ccc(NO)cn1, 248
[NH]C=CB(O)O: [NH-]C=CB(O)O, 190
NC=CB([O])O: NC=CB([O-])O, 291
[C]#CCOC(=O)CC: [C-]#CCOC(=O)CC, 318
C#CCOC(=O)[CH]C: C#CCOC(=O)[CH-]C, 162
[O]OC1CCCC1: [O-]OC1CCCC1, 122